Calculated bonds broken and formed (isolated molecules, 298.15 K, bond dissociation enthalpies in kcal/mol, ±0.6 kcal/mol)

CC(C)c1ccc(F)cc1 + F -> Fc1ccc(F)cc1 + CCC: ΔH 13.0 kcal/mol
  broken: C-C in CC(C)c1ccc(F)cc1 101.4, F-H in F 136.3
  formed: C-F in Fc1ccc(F)cc1 126.3, C-H in CCC 98.4

CC(C)c1ccc(OC(F)(F)F)cc1 + N -> NC(F)(F)F + CC(C)c1ccc(O)cc1: ΔH -2.3 kcal/mol
  broken: C-O in CC(C)c1ccc(OC(F)(F)F)cc1 80.9, N-H in N 107.2
  formed: C-N in NC(F)(F)F 104.3, O-H in CC(C)c1ccc(O)cc1 86.1